Computed bond strengths (gas phase, 298.15 K, ±0.6 kcal/mol)

Nc1ccc2ccc(-c3ccccc3)cc2n1

bond	radicals formed	bond dissociation enthalpy (kcal/mol)
C-N	[NH2] + [c]1ccc2ccc(-c3ccccc3)cc2n1	105.0
C-C	Nc1ccc2cc[c]cc2n1 + [c]1ccccc1	118.0
N-H	[NH]c1ccc2ccc(-c3ccccc3)cc2n1 + [H]	95.6
C-H	Nc1[c]cc2ccc(-c3ccccc3)cc2n1 + [H]	112.7
C-H	Nc1c[c]c2ccc(-c3ccccc3)cc2n1 + [H]	112.5
C-H	Nc1ccc2[c]cc(-c3ccccc3)cc2n1 + [H]	112.6
C-H	Nc1ccc2c[c]c(-c3ccccc3)cc2n1 + [H]	113.0
C-H	Nc1ccc2ccc(-c3[c]cccc3)cc2n1 + [H]	112.7
C-H	Nc1ccc2ccc(-c3c[c]ccc3)cc2n1 + [H]	112.5
C-H	Nc1ccc2ccc(-c3cc[c]cc3)cc2n1 + [H]	112.9
C-H	Nc1ccc2ccc(-c3ccccc3)[c]c2n1 + [H]	114.6

Nc1ccc2ccc(Br)nc2c1

bond	radicals formed	bond dissociation enthalpy (kcal/mol)
C-N	[NH2] + Brc1ccc2cc[c]cc2n1	105.6
C-Br	Nc1ccc2cc[c]nc2c1 + [Br]	77.2
N-H	[NH]c1ccc2ccc(Br)nc2c1 + [H]	91.8
C-H	Nc1[c]cc2ccc(Br)nc2c1 + [H]	113.5
C-H	Nc1c[c]c2ccc(Br)nc2c1 + [H]	113.0
C-H	Nc1ccc2[c]cc(Br)nc2c1 + [H]	112.5
C-H	Nc1ccc2c[c]c(Br)nc2c1 + [H]	114.7
C-H	Nc1[c]c2nc(Br)ccc2cc1 + [H]	116.1

Nc1ccc2ccc(C(=O)O)cc2n1

bond	radicals formed	bond dissociation enthalpy (kcal/mol)
C-N	[NH2] + O=C(O)c1ccc2cc[c]nc2c1	105.6
C-C	Nc1ccc2cc[c]cc2n1 + O=[C]O	106.7
C-O	Nc1ccc2ccc([C]=O)cc2n1 + [OH]	109.3
N-H	[NH]c1ccc2ccc(C(=O)O)cc2n1 + [H]	96.3
C-H	Nc1[c]cc2ccc(C(=O)O)cc2n1 + [H]	112.7
C-H	Nc1c[c]c2ccc(C(=O)O)cc2n1 + [H]	112.8
C-H	Nc1ccc2[c]cc(C(=O)O)cc2n1 + [H]	113.0
C-H	Nc1ccc2c[c]c(C(=O)O)cc2n1 + [H]	114.8
O-H	Nc1ccc2ccc(C([O])=O)cc2n1 + [H]	109.3
C-H	Nc1ccc2ccc(C(=O)O)[c]c2n1 + [H]	115.8

Nc1ccc2ccc(C(F)(F)F)cc2n1

bond	radicals formed	bond dissociation enthalpy (kcal/mol)
C-N	[NH2] + FC(F)(F)c1ccc2cc[c]nc2c1	106.0
C-C	Nc1ccc2cc[c]cc2n1 + F[C](F)F	110.6
C-F	Nc1ccc2ccc([C](F)F)cc2n1 + [F]	118.5
N-H	[NH]c1ccc2ccc(C(F)(F)F)cc2n1 + [H]	96.8
C-H	Nc1[c]cc2ccc(C(F)(F)F)cc2n1 + [H]	112.9
C-H	Nc1c[c]c2ccc(C(F)(F)F)cc2n1 + [H]	112.8
C-H	Nc1ccc2[c]cc(C(F)(F)F)cc2n1 + [H]	113.2
C-H	Nc1ccc2c[c]c(C(F)(F)F)cc2n1 + [H]	114.7
C-H	Nc1ccc2ccc(C(F)(F)F)[c]c2n1 + [H]	116.3

Nc1ccc2ccc(C(F)(F)F)nc2c1

bond	radicals formed	bond dissociation enthalpy (kcal/mol)
C-N	[NH2] + FC(F)(F)c1ccc2cc[c]cc2n1	105.8
C-C	Nc1ccc2cc[c]nc2c1 + F[C](F)F	103.2
C-F	Nc1ccc2ccc([C](F)F)nc2c1 + [F]	118.3
N-H	[NH]c1ccc2ccc(C(F)(F)F)nc2c1 + [H]	92.0
C-H	Nc1[c]cc2ccc(C(F)(F)F)nc2c1 + [H]	113.4
C-H	Nc1c[c]c2ccc(C(F)(F)F)nc2c1 + [H]	113.1
C-H	Nc1ccc2[c]cc(C(F)(F)F)nc2c1 + [H]	112.8
C-H	Nc1ccc2c[c]c(C(F)(F)F)nc2c1 + [H]	114.7
C-H	Nc1[c]c2nc(C(F)(F)F)ccc2cc1 + [H]	116.2

Nc1ccc2ccc(C3CC3)cc2n1

bond	radicals formed	bond dissociation enthalpy (kcal/mol)
C-N	[NH2] + [c]1ccc2ccc(C3CC3)cc2n1	104.8
C-C	Nc1ccc2cc[c]cc2n1 + [CH]1CC1	112.7
N-H	[NH]c1ccc2ccc(C3CC3)cc2n1 + [H]	95.3
C-H	Nc1[c]cc2ccc(C3CC3)cc2n1 + [H]	112.7
C-H	Nc1c[c]c2ccc(C3CC3)cc2n1 + [H]	112.4
C-H	Nc1ccc2[c]cc(C3CC3)cc2n1 + [H]	112.4
C-H	Nc1ccc2c[c]c(C3CC3)cc2n1 + [H]	112.5
C-H	Nc1ccc2ccc([C]3CC3)cc2n1 + [H]	97.1
C-H	Nc1ccc2ccc(C3[CH]C3)cc2n1 + [H]	108.2
C-H	Nc1ccc2ccc(C3CC3)[c]c2n1 + [H]	114.4

Nc1ccc2ccc(C3CC3)nc2c1

bond	radicals formed	bond dissociation enthalpy (kcal/mol)
C-N	[NH2] + [c]1ccc2ccc(C3CC3)nc2c1	104.8
C-C	Nc1ccc2cc[c]nc2c1 + [CH]1CC1	109.7
N-H	[NH]c1ccc2ccc(C3CC3)nc2c1 + [H]	90.8
C-H	Nc1[c]cc2ccc(C3CC3)nc2c1 + [H]	113.4
C-H	Nc1c[c]c2ccc(C3CC3)nc2c1 + [H]	112.7
C-H	Nc1ccc2[c]cc(C3CC3)nc2c1 + [H]	112.1
C-H	Nc1ccc2c[c]c(C3CC3)nc2c1 + [H]	113.2
C-H	Nc1ccc2ccc([C]3CC3)nc2c1 + [H]	101.0
C-H	Nc1ccc2ccc(C3[CH]C3)nc2c1 + [H]	108.8
C-H	Nc1[c]c2nc(C3CC3)ccc2cc1 + [H]	115.6

Nc1ccc2ccc(C=O)cc2n1

bond	radicals formed	bond dissociation enthalpy (kcal/mol)
C-N	[NH2] + O=Cc1ccc2cc[c]nc2c1	105.8
C-C	Nc1ccc2cc[c]cc2n1 + [CH]=O	99.5
N-H	[NH]c1ccc2ccc(C=O)cc2n1 + [H]	96.5
C-H	Nc1[c]cc2ccc(C=O)cc2n1 + [H]	112.8
C-H	Nc1c[c]c2ccc(C=O)cc2n1 + [H]	112.8
C-H	Nc1ccc2[c]cc(C=O)cc2n1 + [H]	112.7
C-H	Nc1ccc2c[c]c(C=O)cc2n1 + [H]	115.0
C-H	Nc1ccc2ccc([C]=O)cc2n1 + [H]	91.2
C-H	Nc1ccc2ccc(C=O)[c]c2n1 + [H]	115.5